Distorted molecules, calculated positions (Å), displacements from the relaxed shape (Å), forces (eV/Å, ±0.009) and work on the way back, half of force times distance (eV). Atoms in the order of the SMILES, hydrogens last

CC(=O)O[C@@H](CP(C)C)B(O)O:

{"atoms": ["C", "C", "O", "O", "C", "C", "P", "C", "C", "B", "O", "O", "H", "H", "H", "H", "H", "H", "H", "H", "H", "H", "H", "H", "H", "H"],
 "positions": [[0.05, 3.48, 1.88], [-0.22, 2.24, 1.06], [-0.22, 2.41, -0.32], [-0.66, 1.14, 1.39], [-0.92, 0.03, 0.65], [0.58, -0.51, 0.19], [0.36, -1.85, -1.31], [0.33, -0.43, -2.66], [1.88, -2.34, -1.51], [-1.77, -0.95, 1.46], [-1.98, -2.1, 0.99], [-2.33, -0.67, 2.53], [1.09, 3.23, 2.37], [-0.85, 3.4, 2.65], [0.13, 4.37, 1.33], [-1.38, 0.53, -0.32], [1.27, 0.18, -0.02], [0.85, -1.18, 0.99], [-0.57, 0.04, -2.64], [0.25, -0.97, -3.76], [1.09, 0.11, -2.66], [1.91, -2.85, -2.48], [2.18, -2.81, -0.72], [2.82, -1.46, -1.57], [-1.62, -2.46, 0.03], [-1.97, 0.24, 2.76]],
 "displacements": [[0.04, 0.13, -0.02], [0.05, -0.05, 0.18], [-0.03, -0.02, 0.0], [-0.07, 0.02, -0.07], [-0.09, 0.03, 0.08], [0.07, 0.08, 0.08], [0.09, -0.14, 0.03], [0.1, 0.04, 0.03], [-0.09, 0.0, 0.0], [0.0, 0.08, 0.1], [0.08, 0.16, 0.12], [-0.02, 0.02, -0.02], [0.12, 0.08, 0.01], [-0.1, 0.06, -0.03], [0.1, 0.05, -0.08], [-0.02, 0.13, -0.02], [0.08, -0.04, 0.16], [-0.12, -0.02, 0.08], [0.09, -0.11, -0.04], [0.05, 0.01, -0.11], [-0.02, -0.07, -0.01], [-0.14, 0.06, -0.04], [-0.02, 0.21, -0.03], [0.12, 0.07, -0.04], [0.01, -0.02, 0.0], [0.04, 0.05, -0.05]],
 "forces": [[-0.13, -4.42, 3.93], [0.19, 5.07, -11.62], [0.84, -0.11, 5.86], [-0.56, -0.68, 7.31], [2.84, 1.0, -5.72], [-5.56, -4.83, -0.11], [-5.81, 6.26, 0.8], [-5.37, -9.25, -2.58], [6.81, 3.5, -5.49], [2.55, 0.57, -4.68], [0.11, -6.92, -5.46], [-1.78, 4.31, 6.72], [-2.01, 0.84, -0.3], [2.24, 0.9, -1.14], [-0.26, 0.87, -1.02], [0.39, -1.55, 1.48], [2.3, 2.86, -0.96], [0.64, -0.18, 0.73], [-2.42, 1.78, 0.49], [0.52, 1.07, 2.61], [6.77, 4.87, 0.41], [0.55, -0.44, 0.55], [1.98, -3.9, 4.37], [-2.76, -2.02, -0.1], [-1.01, 1.89, 3.68], [-1.06, -1.48, 0.24]],
 "work": [[0.33], [1.17], [0.01], [0.24], [0.34], [0.39], [0.69], [0.49], [0.31], [0.21], [0.88], [0.01], [0.09], [0.07], [-0.05], [0.12], [0.04], [0.01], [0.22], [0.13], [0.24], [0.06], [0.49], [0.23], [0.02], [0.06]]}

Sum of the work: 6.80 eV. Energy above the relaxed shape: 6.98 eV

C=CC[C@@](O)(OC)c1cccs1:

{"atoms": ["C", "C", "C", "C", "O", "O", "C", "C", "C", "C", "C", "S", "H", "H", "H", "H", "H", "H", "H", "H", "H", "H", "H", "H"],
 "positions": [[2.03, -1.1, 2.84], [1.02, -0.42, 2.51], [0.92, 0.43, 1.33], [-0.11, -0.25, 0.29], [0.37, -1.51, -0.1], [-1.39, -0.26, 0.83], [-2.29, -0.94, 0.11], [-0.14, 0.64, -0.98], [0.31, 0.27, -2.22], [0.25, 1.21, -3.2], [-0.55, 2.39, -2.69], [-0.97, 2.1, -0.99], [2.07, -1.74, 3.71], [2.93, -1.13, 2.17], [0.02, -0.45, 3.21], [0.46, 1.45, 1.51], [1.81, 0.61, 0.82], [0.63, -1.87, 0.72], [-2.04, -1.94, -0.06], [-2.58, -0.36, -0.83], [-3.23, -0.77, 0.77], [0.88, -0.71, -2.36], [0.55, 1.24, -4.14], [-0.82, 3.24, -3.22]],
 "displacements": [[-0.01, 0.03, 0.02], [0.06, -0.01, -0.02], [0.08, -0.01, 0.03], [-0.01, -0.04, 0.02], [0.01, -0.02, -0.02], [-0.03, 0.0, -0.07], [0.08, -0.03, -0.03], [0.0, 0.06, 0.02], [-0.07, 0.01, 0.0], [0.08, -0.07, 0.0], [-0.04, 0.04, 0.0], [-0.07, -0.03, 0.04], [-0.01, 0.01, 0.0], [0.01, -0.02, -0.02], [-0.07, 0.0, 0.03], [0.03, 0.03, -0.04], [0.0, 0.04, -0.01], [-0.03, 0.04, -0.02], [0.06, 0.01, 0.0], [-0.04, 0.04, -0.02], [0.04, 0.09, 0.03], [-0.01, -0.04, 0.04], [0.05, 0.02, 0.08], [-0.01, -0.01, -0.03]],
 "forces": [[4.43, -2.59, -0.02], [-5.7, 2.15, 1.83], [-3.85, 0.47, -0.75], [1.59, 2.25, -1.15], [-1.04, 1.25, -1.03], [2.74, 0.71, 2.05], [-4.93, 2.36, -0.38], [-0.13, -1.76, 0.4], [2.51, -2.88, 0.57], [-4.61, 5.1, 4.13], [2.42, -5.07, 1.15], [0.27, 1.16, -1.74], [-0.05, -0.04, 0.11], [-0.84, 0.14, 0.86], [2.52, 0.12, -1.84], [0.42, -1.02, 0.21], [1.68, -0.05, -0.85], [0.81, -1.36, 1.68], [0.19, -1.47, -0.32], [0.6, -1.03, 0.54], [1.13, -1.16, -1.2], [-0.99, 1.4, 0.33], [1.4, -0.4, -3.73], [-0.59, 1.72, -0.84]],
 "work": [[0.06], [0.2], [0.17], [0.06], [0.01], [0.11], [0.23], [0.05], [0.1], [0.36], [0.15], [0.06], [0.0], [0.01], [0.12], [0.01], [0.0], [0.06], [0.0], [0.04], [0.05], [0.02], [0.12], [-0.01]]}

Sum of the work: 1.98 eV. Energy above the relaxed shape: 2.04 eV

C[C@@H](CCC1CC1)OS(C)(=O)=O:

{"atoms": ["C", "C", "C", "C", "C", "C", "C", "O", "S", "C", "O", "O", "H", "H", "H", "H", "H", "H", "H", "H", "H", "H", "H", "H", "H", "H", "H", "H"],
 "positions": [[-1.17, -1.94, 1.64], [-0.58, -0.86, 0.74], [0.6, -0.17, 1.43], [1.2, 0.88, 0.44], [0.46, 1.99, 0.08], [-0.03, 3.0, 1.14], [0.96, 3.4, -0.03], [-0.13, -1.58, -0.45], [-0.94, -1.53, -1.74], [-0.01, -2.54, -2.88], [-1.04, -0.19, -2.2], [-2.16, -2.12, -1.52], [-1.48, -1.38, 2.49], [-0.37, -2.64, 1.9], [-1.95, -2.43, 1.11], [-1.22, -0.18, 0.36], [0.34, 0.23, 2.23], [1.35, -0.98, 1.6], [2.19, 1.32, 0.95], [1.67, 0.32, -0.48], [-0.38, 1.76, -0.69], [-0.93, 3.41, 1.22], [0.55, 2.89, 2.15], [0.53, 4.07, -0.84], [2.05, 3.49, 0.16], [0.0, -3.57, -2.35], [1.01, -2.05, -2.9], [-0.53, -2.54, -3.76]],
 "displacements": [[-0.01, -0.02, 0.01], [-0.06, 0.04, 0.02], [-0.08, 0.05, 0.1], [-0.12, 0.03, -0.01], [0.07, 0.01, -0.02], [-0.11, -0.01, -0.01], [0.02, 0.03, 0.0], [-0.09, 0.0, 0.04], [0.05, -0.03, 0.0], [0.03, -0.04, -0.06], [-0.03, -0.03, 0.03], [0.07, 0.02, -0.07], [0.05, 0.05, -0.04], [0.05, 0.03, -0.03], [0.04, -0.01, -0.02], [0.04, -0.02, -0.05], [-0.01, -0.01, -0.04], [-0.06, 0.01, 0.01], [0.0, 0.07, -0.02], [-0.03, -0.07, -0.01], [0.03, 0.03, -0.11], [-0.01, -0.01, 0.02], [-0.02, -0.02, 0.04], [0.01, 0.05, -0.06], [0.05, -0.02, 0.01], [-0.03, -0.07, 0.04], [0.07, 0.0, 0.04], [0.05, -0.01, 0.0]],
 "forces": [[1.56, 0.69, -1.02], [1.98, -2.43, 1.29], [2.74, -3.89, -8.8], [6.25, -3.22, 1.33], [-5.9, 3.06, -2.38], [7.47, -1.97, 0.81], [-0.46, 0.23, -0.21], [2.34, -0.59, 0.32], [1.02, 1.86, -1.7], [2.04, -0.31, 4.5], [0.88, 0.67, -0.38], [-3.61, -2.48, 0.73], [-0.84, 0.11, 1.42], [-0.43, 0.24, -0.01], [-0.92, -0.54, -0.09], [-2.55, 2.28, -0.58], [-2.39, 3.37, 6.92], [-0.38, 0.83, 0.05], [-1.76, -1.02, -0.72], [-1.12, 1.01, 1.57], [1.43, 0.39, 1.22], [-3.99, 1.58, -0.07], [-1.34, 0.23, -1.93], [0.77, -1.1, 1.19], [-1.1, 0.32, 0.12], [0.27, 1.5, -1.16], [-0.9, -0.85, -0.39], [-1.06, 0.05, -2.04]],
 "work": [[0.02], [0.1], [0.65], [0.43], [0.17], [0.41], [0.0], [0.1], [0.0], [0.1], [0.03], [0.18], [0.05], [0.01], [0.01], [0.06], [0.14], [-0.02], [0.03], [0.03], [0.04], [-0.01], [0.03], [0.06], [0.03], [0.08], [0.04], [0.03]]}

Sum of the work: 2.77 eV. Energy above the relaxed shape: 2.63 eV